Enthalpies of homolysis (computed, gas phase, 298.15 K, ±0.5 kcal/mol):

**CC(=O)Oc1ccc(C=O)o1**

bond  radicals formed                enthalpy of homolysis (kcal/mol)
C-H   CC(=O)Oc1[c]cc(C=O)o1 + [H]    121.1
C-H   CC(=O)Oc1c[c]c(C=O)o1 + [H]    120.3
C-C   CC(=O)Oc1cc[c]o1 + [CH]=O      107.8
C-O   CC([O])=O + O=Cc1cc[c]o1       106.5
C-H   [CH2]C(=O)Oc1ccc(C=O)o1 + [H]  98.3
C-C   [CH3] + O=[C]Oc1ccc(C=O)o1     96.3
C-H   CC(=O)Oc1ccc([C]=O)o1 + [H]    90.9
C-O   C[C]=O + [O]c1ccc(C=O)o1       55.7

**CC(=O)Oc1ccc(CN)o1**

bond  radicals formed                enthalpy of homolysis (kcal/mol)
C-H   CC(=O)Oc1[c]cc(CN)o1 + [H]     120.9
C-H   CC(=O)Oc1c[c]c(CN)o1 + [H]     119.7
C-O   CC([O])=O + NCc1cc[c]o1        105.9
C-C   CC(=O)Oc1cc[c]o1 + [CH2]N      105.7
N-H   CC(=O)Oc1ccc(C[NH])o1 + [H]    101.3
C-H   [CH2]C(=O)Oc1ccc(CN)o1 + [H]   98.0
C-C   [CH3] + NCc1ccc(O[C]=O)o1      95.4
C-H   CC(=O)Oc1ccc([CH]N)o1 + [H]    80.8
C-N   [CH2]c1ccc(OC(C)=O)o1 + [NH2]  69.6
C-O   C[C]=O + NCc1ccc([O])o1        54.0